Calculated conformers of Cc1ccc(CC(=O)/N=C/CC(=O)O)cc1 (isolated molecules, atoms numbered as in the SMILES, hydrogens last, ±0.4 kJ/mol):

conformer: shape, ΔE (kJ/mol)
1: C4-C5-C6-C7 -70°; C5-C6-C7-O8 115°; C6-C7-N9-C10 102°; N9-C10-C11-C12 131°; C10-C11-C12-O13 19°, 0.0
2: C4-C5-C6-C7 97°; C5-C6-C7-O8 97°; C6-C7-N9-C10 97°; N9-C10-C11-C12 123°; C10-C11-C12-O13 -5°, 0.2
3: C4-C5-C6-C7 106°; C5-C6-C7-O8 118°; C6-C7-N9-C10 103°; N9-C10-C11-C12 134°; C10-C11-C12-O13 17°, 0.3
4: C4-C5-C6-C7 -77°; C5-C6-C7-O8 101°; C6-C7-N9-C10 101°; N9-C10-C11-C12 127°; C10-C11-C12-O13 3°, 0.3
5: C4-C5-C6-C7 71°; C5-C6-C7-O8 -116°; C6-C7-N9-C10 -102°; N9-C10-C11-C12 139°; C10-C11-C12-O13 10°, 1.9